Computed reaction enthalpies from bond strengths (isolated molecules, 298.15 K, bond dissociation enthalpies in kcal/mol, from a machine-learned potential, ±0.5 kcal/mol)

CSCNS(=O)(=O)CF + S -> CS + O=S(=O)(CF)NCS: ΔH 3.7 kcal/mol
  broken: C-S in CSCNS(=O)(=O)CF 75.7, S-H in S 90.9
  formed: C-S in CS 74.4, S-H in O=S(=O)(CF)NCS 88.5